## Computed enthalpies of isomers (gas phase, 298.15 K)

### C14H16O3 (±0.7 kcal/mol)

isomer: relative enthalpy (kcal/mol)
Cc1ccc([C@H](O)[C@@H](O)Cc2ccco2)cc1: 4.2
COC(=O)C/C=C/C(=O)CCc1ccccc1: 0.0

### C15H21FN4 (±0.3 kcal/mol)

N[C@H]1N[C@H]2CC[C@H]3CCC[C@@]32[C@H]1/C=N/c1c[nH]c(F)c1: 12.3
N[C@H]1N[C@H]2CC[C@H]3CCC[C@@]32[C@@H]1/C=N/c1c[nH]c(F)c1: 8.5
N[C@H]1N[C@H]2CC[C@@H]3CCC[C@@]32[C@H]1/C=N\c1c[nH]c(F)c1: 1.3
N[C@H]1N[C@H]2CC[C@@H]3CCC[C@@]32[C@H]1/C=N/c1c[nH]c(F)c1: 0.0

### C7H5NO4S (±0.6 kcal/mol)

O=C(CC(=O)[N+](=O)[O-])c1cccs1: 99.3
O=C(O)c1cc(S)nc(C(=O)O)c1: 0.0

### C11H20N2O4S (±0.3 kcal/mol)

CCO[C@]1(C(=O)OC)S[C@H](CN)CC[C@@H]1C(N)=O: 2.6
CCO[C@]1(C(=O)OC)S[C@H](CN)CC[C@H]1C(N)=O: 1.8
CCO[C@]1(C(=O)OC)S[C@@H](CN)CC[C@H]1C(N)=O: 1.3
CCO[C@]1(C(=O)OC)S[C@@H](CN)CC[C@@H]1C(N)=O: 0.0

### C8H12N2O5S (±0.7 kcal/mol)

C=Cc1cnsc1NO[C@](O)(OC)OCO: 70.0
Cc1onc(CS(N)(=O)=O)c1[C@H](O)[C@H]1CO1: 64.6
CCOc1c[nH]cc1S(=O)(=O)NC(=O)OC: 23.1
Cc1nc(C(=O)O)c(S(=O)(=O)CCCO)[nH]1: 0.0

### C7H9BrO3 (±0.2 kcal/mol)

C=CO[C@H](Br)/C=C\CC(=O)O: 1.4
C=CO[C@H](Br)/C=C/CC(=O)O: 0.0

### C11H11ClN2O (±0.2 kcal/mol)

N#C[C@](N)(Cc1ccc(Cl)cc1)[C@@H]1CO1: 0.1
N#C[C@](N)(Cc1ccc(Cl)cc1)[C@H]1CO1: 0.0

### C5H12O2Si (±0.18 kcal/mol)

OCC/C=C\OC[SiH3]: 1.5
OCC/C=C/OC[SiH3]: 0.0